Computed electron affinities of radicals (isolated molecules, 298.15 K, machine-learned potential, ±0.5 kcal/mol)

radical: anion | electron affinity (kcal/mol)
- [O]CCCC(N=O)C(F)(F)F: O=NC(CCC[O-])C(F)(F)F | 62.6
- N#CC=N[NH]: N#CC=N[NH-] | 58.9
- [CH2]C(=O)OCN(C)C=C: C=CN(C)COC([CH2-])=O | 46.5
- O=C([CH][SiH3])OC(=O)CCc1ccccc1: O=C([CH-][SiH3])OC(=O)CCc1ccccc1 | 71.5
- O=C([CH]Cc1ccccc1)OC(=O)C[SiH3]: O=C([CH-]Cc1ccccc1)OC(=O)C[SiH3] | 60.3
- C[CH]C(=O)c1cccc(C(N)=O)c1: C[CH-]C(=O)c1cccc(C(N)=O)c1 | 50.1
- CCC(=O)c1cccc(C([NH])=O)c1: CCC(=O)c1cccc(C([NH-])=O)c1 | 76.4
- [O]c1cccc(NCS)c1: [O-]c1cccc(NCS)c1 | 55.2
- Oc1cccc([N]CS)c1: Oc1cccc([N-]CS)c1 | 49.4
- Oc1cccc(NC[S])c1: Oc1cccc(NC[S-])c1 | 58.4